## Calculated reaction enthalpies from bond strengths (isolated molecules, 298.15 K, bond dissociation enthalpies in kJ/mol, machine-learned potential, ±2 kJ/mol)

NC(N)C(=O)OCCO + ammonia, N -> NC(=O)C(N)N + ethylene glycol, OCCO
Broken: C-O in NC(N)C(=O)OCCO 412.2, N-H in ammonia, N 448.6
Formed: C-N in NC(=O)C(N)N 425.1, O-H in ethylene glycol, OCCO 441.6
ΔH = 860.8 - 866.7 = -5.9 kJ/mol